# Computed weakest bonds of unstable molecules (isolated molecules, 298.15 K, ±2 kJ/mol)

molecule: weakest bond, bond dissociation enthalpy (kJ/mol)
NCCCN[N+](=O)[O-]: N-N, 223
COOCc1ccc(OC)cc1: O-O, 165